Calculated geometry and vibrations of C#CC[C@@H]1C(=O)OC[C@H]1C(=O)OC, C9H10O4 (isolated molecules, Å, at the energy minimum)

23
C#CC[C@@H]1C(=O)OC[C@H]1C(=O)OC
C 0.181 -0.503 -3.630
H 0.458 2.327 -0.748
C -1.987 -1.641 2.497
C -0.166 0.343 -0.079
H -0.491 -0.137 -4.396
H -1.139 -0.121 0.095
H -3.002 -1.851 2.728
H 1.752 0.317 0.874
C -0.346 1.862 -0.176
H 1.005 -1.912 1.374
H 0.165 -1.589 -3.589
O -0.309 0.043 -2.396
C 0.323 1.422 1.974
H -1.302 2.158 -0.594
C 0.565 -1.098 1.949
O -0.284 2.336 1.174
C 0.703 0.199 1.156
O 0.515 1.610 3.137
O 1.430 -0.930 -1.357
H 1.197 -0.166 -3.812
H 1.130 -0.995 2.875
C -0.827 -1.412 2.264
C 0.429 -0.263 -1.320

Frequencies (harmonic, cm-1): 29, 43, 75, 99, 114, 143, 159, 187, 224, 260, 308, 329, 334, 413, 465, 564, 592, 645, 650, 666, 709, 742, 777, 821, 866, 938, 952, 1005, 1050, 1068, 1081, 1097, 1170, 1179, 1186, 1208, 1220, 1244, 1250, 1292, 1319, 1338, 1376, 1389, 1430, 1477, 1482, 1497, 1508, 1531, 1796, 1856, 2177, 3051, 3055, 3064, 3068, 3070, 3110, 3153, 3154, 3186, 3463
Zero-point energy: 112.5 kcal/mol
Entropy at 298.15 K (vibrations below 60 cm^-1 counted as 60): 474.6 J/(mol K)
Rotational constants (GHz): 1.226, 0.558, 0.466